Reaction thermochemistry (calculated, gas phase, 298.15 K, from a machine-learned potential, ±0.5 kcal/mol)

| reaction | heat of reaction (kcal/mol) | ΔG (kcal/mol) |
| --- | --- | --- |
| C=CC=NOC + ClCl (chlorine) = C=CC=NOCCl + Cl (hydrogen chloride) | -30.8 | -30.2 |